**Proton affinities, computed (isolated molecules, 298.15 K, from a machine-learned potential, ±0.02 eV)**

CC(=O)c1ccncc1[N+](=O)[O-]:

| ion formed | atom | proton affinity (eV) |
| --- | --- | --- |
| CC(=O)c1cc[nH+]cc1[N+](=O)[O-] | N | 9.012 |
| CC(=[OH+])c1ccncc1[N+](=O)[O-] | O | 8.486 |

CC(=O)c1cnccc1-c1ccccc1:

| ion formed | atom | proton affinity (eV) |
| --- | --- | --- |
| CC(=O)c1c[nH+]ccc1-c1ccccc1 | N | 9.781 |
| CC(=[OH+])c1cnccc1-c1ccccc1 | O | 9.052 |

CC(=O)c1cnccc1C#N:

| ion formed | atom | proton affinity (eV) |
| --- | --- | --- |
| CC(=O)c1c[nH+]ccc1C#N | N | 9.110 |
| CC(=[OH+])c1cnccc1C#N | O | 8.458 |
| CC(=O)c1cnccc1C#[NH+] | N | 8.453 |